# Reaction enthalpies from bond strengths, computed (isolated molecules, 298.15 K, bond dissociation enthalpies in kJ/mol, from a machine-learned potential, ±2 kJ/mol)

COC=CC1CO1 + hydrogen chloride, Cl -> COC=CCl + ethylene oxide, C1CO1; broken C-C in COC=CC1CO1 451.7, Cl-H in hydrogen chloride, Cl 431.1; formed C-Cl in COC=CCl 391.3, C-H in ethylene oxide, C1CO1 434.8; ΔH 882.8 - 826.1 = 56.7 kJ/mol

NCCOC(=O)c1cccc(C(=O)O)c1 + hydrogen sulfide, S -> O=C(O)S + NCCOC(=O)c1ccccc1; broken C-C in NCCOC(=O)c1cccc(C(=O)O)c1 447.2, S-H in hydrogen sulfide, S 380.5; formed C-S in O=C(O)S 326.6, C-H in NCCOC(=O)c1ccccc1 472.4; ΔH 827.7 - 799.0 = 28.7 kJ/mol

FC(F)(F)OC(Br)CBr + methane, C -> CC(Br)OC(F)(F)F + bromomethane, CBr; broken C-C in FC(F)(F)OC(Br)CBr 377.9, C-H in methane, C 438.0; formed C-C in CC(Br)OC(F)(F)F 389.6, C-H in bromomethane, CBr 420.9; ΔH 815.9 - 810.5 = 5.4 kJ/mol

CC(=O)ON1CC(S(C)(=O)=O)CC1=O + hydrogen bromide, Br -> bromomethane, CBr + CS(=O)(=O)C1CC(=O)N(OC=O)C1; broken C-C in CC(=O)ON1CC(S(C)(=O)=O)CC1=O 406.6, Br-H in hydrogen bromide, Br 364.7; formed C-Br in bromomethane, CBr 293.5, C-H in CS(=O)(=O)C1CC(=O)N(OC=O)C1 420.8; ΔH 771.3 - 714.3 = 57.0 kJ/mol

FCCN=C=S + hydrogen, [H][H] -> hydrogen fluoride, F + CCN=C=S; broken F-C in FCCN=C=S 470.6, H-H in hydrogen, [H][H] 435.4; formed F-H in hydrogen fluoride, F 570.3, C-H in CCN=C=S 429.8; ΔH 906.0 - 1000.1 = -94.1 kJ/mol